# Tautomers, computed (isolated molecules, 298.15 K, ±1.5 kJ/mol)

tautomer A	tautomer B	ΔH (A to B) (kJ/mol)	ΔG (A to B) (kJ/mol)
CC(O)=C1CCC1=O	CC(=O)C1CCC1=O	-14	-17
C=C(O)C1CCC1=O	CC(=O)C1CCC1=O	-52	-56
C=C(O)C1=C(O)CC1	CC(=O)C1CCC1=O	-84	-88
C=C(O)C1CC=C1O	CC(=O)C1CCC1=O	-113	-118
CC(O)=NC1CCC1=O	CC(=O)NC1CCC1=O	-43	-47
CC(=O)NC1=C(O)CC1	CC(=O)NC1CCC1=O	-26	-28
CC(=O)NC1CC=C1O	CC(=O)NC1CCC1=O	-42	-45
CC(O)=NC1CC=C1O	CC(=O)NC1CCC1=O	-116	-116
CC(C)C1=C(O)CC1	CC(C)C1CCC1=O	-60	-59
CC(C)C1CC=C1O	CC(C)C1CCC1=O	-63	-65
CC1=C(O)CC1	CC1CCC1=O	-56	-55
CC1CC=C1O	CC1CCC1=O	-63	-64
CCC1=C(O)CC1	CCC1CCC1=O	-58	-57
CCC1CC=C1O	CCC1CCC1=O	-62	-64
CN(C)C1CC=C1O	CN(C)C1CCC1=O	-61	-62
CN(C)C1=C(O)CC1	CN(C)C1CCC1=O	-48	-45